Enthalpies of isomers of C12H21P, computed (isolated molecules, 298.15 K, ±0.2 kcal/mol):

isomer	enthalpy above the lowest of these (kcal/mol)
CP(C)/C=C/C=C/C=C/C(C)(C)C	0.0
CP(C)/C=C/C=C\C=C\C(C)(C)C	1.4
CP(C)/C=C/C=C/C=C\C(C)(C)C	4.0
CP(C)/C=C/C=C\C=C/C(C)(C)C	5.9